Calculated deprotonation enthalpies (gas phase, 298.15 K, from a machine-learned potential, ±0.6 kcal/mol)

C=CC1CCC(C#N)CC1C(F)(F)F:

ion formed	atom	deprotonation enthalpy (kcal/mol)
C=CC1CC[C-](C#N)CC1C(F)(F)F	C	366.1

N#CCC(=O)Nc1cccc(C(N)=O)c1:

ion formed	atom	deprotonation enthalpy (kcal/mol)
N#CCC(=O)[N-]c1cccc(C(N)=O)c1	N	331.2
N#C[CH-]C(=O)Nc1cccc(C(N)=O)c1	C	331.2
N#CCC(=O)Nc1cccc(C([NH-])=O)c1	N	349.0

O=CC(O)=CC(=O)CC(F)F:

ion formed	atom	deprotonation enthalpy (kcal/mol)
O=CC([O-])=CC(=O)CC(F)F	O	326.0
O=CC(O)=CC(=O)[CH-]C(F)F	C	332.0

CP(C)c1cccc(C(O)CC(N)c2ccccc2CO)c1:

ion formed	atom	deprotonation enthalpy (kcal/mol)
CP(C)c1cccc(C([O-])CC(N)c2ccccc2CO)c1	O	349.2
CP(C)c1cccc(C(O)CC(N)c2ccccc2C[O-])c1	O	354.2